## Conformers (computed, isolated molecules, atoms numbered as in the SMILES, hydrogens last, from a machine-learned potential, ±0.1 kcal/mol)

### NCc1cccc2c1[C@@H](N)[C@H](Cl)[C@@]2(NN)C(=O)Oc1cnco1

conformer  shape                                                                                                                                                                   energy above the lowest (kcal/mol)
1          H24-N1-C2-C3 -174°; N1-C2-C3-C4 20°; C8-C9-N10-H32 -57°; C11-C13-N14-N15 63°; C13-N14-N15-H36 -90°; hydrogen bond N10-H···O17 2.17 Å                                    0.00
2          H24-N1-C2-C3 -63°; N1-C2-C3-C4 96°; C8-C9-N10-H32 157°; C11-C13-N14-N15 90°; C13-N14-N15-H36 -135°                                                                      1.26
3          H24-N1-C2-C3 -180°; N1-C2-C3-C4 106°; C8-C9-N10-H32 64°; C11-C13-N14-N15 74°; C13-N14-N15-H36 -137°; hydrogen bond N10-H···O17 2.23 Å; hydrogen bond N10-H···N1 2.25 Å  1.37
4          H24-N1-C2-C3 58°; N1-C2-C3-C4 102°; C8-C9-N10-H32 49°; C11-C13-N14-N15 46°; C13-N14-N15-H36 80°                                                                         1.92
5          H24-N1-C2-C3 -65°; N1-C2-C3-C4 95°; C8-C9-N10-H32 -85°; C11-C13-N14-N15 -68°; C13-N14-N15-H36 85°                                                                       1.96

### NCc1cccc2c1OC[C@@H]2O

conformer  shape                                                      energy above the lowest (kcal/mol)
1          H13-N1-C2-C3 56°; N1-C2-C3-C4 -117°; C10-C11-O12-H23 -77°  0.00
2          H13-N1-C2-C3 -56°; N1-C2-C3-C4 114°; C10-C11-O12-H23 -78°  0.06
3          H13-N1-C2-C3 173°; N1-C2-C3-C4 -14°; C10-C11-O12-H23 -79°  0.96

### NCc1cccc2cscc12

conformer  shape                                energy above the lowest (kcal/mol)
1          H12-N1-C2-C3 -60°; N1-C2-C3-C4 123°  0.00
2          H12-N1-C2-C3 55°; N1-C2-C3-C4 105°   0.02
3          H12-N1-C2-C3 177°; N1-C2-C3-C4 67°   2.19

### NCc1cccc2nccnc12

conformer  shape                               energy above the lowest (kcal/mol)
1          H13-N1-C2-C3 62°; N1-C2-C3-C4 112°  0.00
2          H13-N1-C2-C3 -74°; N1-C2-C3-C4 -8°  0.96
3          H13-N1-C2-C3 -59°; N1-C2-C3-C4 0°   1.31